Enthalpies of homolysis of N#Cc1cnn[nH]1, computed (gas phase, 298.15 K, machine-learned potential, ±0.4 kcal/mol)

bond	radicals formed	enthalpy of homolysis (kcal/mol)
N-H	N#CC1=CN=N[N]1 + hydrogen atom, [H]	108.9
C-H	N#Cc1[c]nn[nH]1 + hydrogen atom, [H]	121.1
C-C	[C]#N + [c]1cnn[nH]1	137.8